# Conformers, computed (isolated molecules, atoms numbered as in the SMILES, hydrogens last, from a machine-learned potential, ±0.1 kcal/mol)

## C=C[C@H]1CC[C@H]([C@H]2CO2)C1

| conformer | shape | ΔE (kcal/mol) |
| --- | --- | --- |
| 1 | C1-C2-C3-C4 122°; C5-C6-C7-C8 94° | 0.00 |
| 2 | C1-C2-C3-C4 121°; C5-C6-C7-C8 -151° | 0.06 |
| 3 | C1-C2-C3-C4 121°; C5-C6-C7-C8 -151° | 0.07 |
| 4 | C1-C2-C3-C4 3°; C5-C6-C7-C8 95° | 0.64 |
| 5 | C1-C2-C3-C4 -122°; C5-C6-C7-C8 96° | 0.69 |

## C=C[C@H]1CC[C@H]([C@@H]2CO2)C1

| conformer | shape | ΔE (kcal/mol) |
| --- | --- | --- |
| 1 | C1-C2-C3-C4 122°; C5-C6-C7-C8 25° | 0.00 |
| 2 | C1-C2-C3-C4 122°; C5-C6-C7-C8 145° | 0.18 |
| 3 | C1-C2-C3-C4 120°; C5-C6-C7-C8 -94° | 0.24 |
| 4 | C1-C2-C3-C4 -125°; C5-C6-C7-C8 26° | 0.76 |
| 5 | C1-C2-C3-C4 0°; C5-C6-C7-C8 27° | 0.79 |

## C=C[C@H]1CC[C@@H]([C@H]2CO2)C1

| conformer | shape | ΔE (kcal/mol) |
| --- | --- | --- |
| 1 | C1-C2-C3-C4 122°; C5-C6-C7-C8 -27° | 0.00 |
| 2 | C1-C2-C3-C4 122°; C5-C6-C7-C8 -148° | 0.08 |
| 3 | C1-C2-C3-C4 122°; C5-C6-C7-C8 -32° | 0.16 |
| 4 | C1-C2-C3-C4 121°; C5-C6-C7-C8 -147° | 0.21 |
| 5 | C1-C2-C3-C4 -124°; C5-C6-C7-C8 -149° | 0.79 |